Distorted molecules: calculated positions (Å), relaxed positions (Å), forces (kcal/mol/Å, ±0.2) and work on the way back, half of force times distance (kcal/mol); atoms in the order of the SMILES, hydrogens last

**CC(=O)[C@](N)(C#N)CF**

atom x y z x0 y0 z0 Fx Fy Fz work
C1 -0.730 -1.326 -1.321 -0.730 -1.326 -1.321 0.0 0.3 0.5 0.0
C2 0.473 -0.562 -0.860 0.473 -0.562 -0.860 4.8 3.7 2.4 0.0
O3 1.527 -0.571 -1.447 1.527 -0.571 -1.447 1.4 0.6 0.0 0.0
C4 0.351 0.288 0.436 0.351 0.288 0.436 9.9 8.6 17.9 0.0
N5 1.586 1.059 0.694 1.565 1.054 0.617 -28.5 -28.9 -142.0 5.8
C6 0.077 -0.639 1.551 0.077 -0.639 1.551 -3.0 -1.8 -0.1 0.0
N7 -0.109 -1.360 2.436 -0.109 -1.360 2.436 0.4 0.8 -0.8 0.0
C8 -0.786 1.313 0.325 -0.786 1.313 0.325 1.4 1.2 -0.2 0.0
F9 -2.025 0.708 0.286 -2.025 0.708 0.286 0.7 -0.1 -0.5 0.0
H10 -1.205 -1.843 -0.490 -1.205 -1.843 -0.490 -0.3 -0.1 0.1 0.0
H11 -1.465 -0.632 -1.726 -1.465 -0.632 -1.726 -0.1 0.0 0.0 0.0
H12 -0.425 -2.029 -2.090 -0.425 -2.029 -2.090 0.2 0.4 0.2 0.0
H13 1.829 1.118 1.588 1.829 1.118 1.588 26.7 0.3 101.5 0.0
H14 2.312 0.620 0.087 2.312 0.620 0.087 -13.0 14.9 20.9 0.0
H15 -0.750 1.970 1.191 -0.750 1.970 1.191 -0.1 -0.2 0.0 0.0
H16 -0.640 1.894 -0.584 -0.640 1.894 -0.584 -0.4 0.3 0.0 0.0

Sum of the work: 5.8 kcal/mol. Energy above the relaxed shape: 5.5 kcal/mol

**C=C[C@H](C#N)OC(=O)Cc1ccc([N+](=O)[O-])cc1**

atom x y z x0 y0 z0 Fx Fy Fz work
C1 1.982 -3.267 2.382 1.982 -3.267 2.382 -0.1 1.3 -0.2 0.0
C2 1.773 -2.284 1.511 1.773 -2.284 1.511 0.4 -0.4 0.8 0.0
C3 2.088 -0.841 1.761 2.088 -0.841 1.761 0.5 -0.3 0.5 0.0
C4 2.629 -0.597 3.107 2.629 -0.597 3.107 -0.4 -0.2 -1.5 0.0
N5 3.047 -0.429 4.170 3.047 -0.429 4.170 0.3 0.1 1.0 0.0
O6 0.865 -0.105 1.596 0.865 -0.105 1.596 -0.3 0.0 -0.1 0.0
C7 1.016 1.194 1.238 1.016 1.194 1.238 -0.5 0.0 0.2 0.0
O8 2.081 1.723 1.087 2.081 1.723 1.087 0.6 0.3 -0.2 0.0
C9 -0.331 1.838 1.023 -0.331 1.838 1.023 -0.1 -0.4 -0.1 0.0
C10 -0.925 1.363 -0.280 -0.925 1.363 -0.280 -1.2 -1.7 1.4 0.0
C11 -0.595 2.006 -1.472 -0.595 2.006 -1.472 -1.2 -1.1 -1.4 0.0
C12 -1.104 1.559 -2.683 -1.104 1.559 -2.683 1.6 2.8 -5.0 0.0
C13 -1.946 0.457 -2.678 -1.946 0.457 -2.678 -4.9 -11.3 31.9 0.0
N14 -2.524 -0.082 -3.852 -2.490 -0.024 -3.954 80.1 122.8 -136.8 11.9
O15 -2.151 0.562 -4.971 -2.151 0.562 -4.971 -19.2 -35.8 74.6 0.0
O16 -3.248 -0.982 -3.920 -3.248 -0.982 -3.920 -59.2 -78.3 23.2 0.0
C17 -2.293 -0.205 -1.511 -2.293 -0.205 -1.511 4.7 4.3 10.1 0.0
C18 -1.773 0.255 -0.310 -1.773 0.255 -0.310 -0.5 -1.2 2.2 0.0
H19 2.393 -3.077 3.364 2.393 -3.077 3.364 0.0 -0.1 -0.1 0.0
H20 1.746 -4.287 2.122 1.746 -4.287 2.122 -0.1 -0.6 -0.1 0.0
H21 1.359 -2.480 0.531 1.359 -2.480 0.531 -0.2 -0.1 -0.5 0.0
H22 2.814 -0.467 1.037 2.814 -0.467 1.037 -0.2 0.0 0.2 0.0
H23 -0.177 2.913 1.008 -0.177 2.913 1.008 0.0 0.1 0.0 0.0
H24 -0.982 1.574 1.854 -0.982 1.574 1.854 0.0 0.1 -0.2 0.0
H25 0.064 2.863 -1.452 0.064 2.863 -1.452 0.0 0.0 -0.5 0.0
H26 -0.863 2.043 -3.616 -0.863 2.043 -3.616 -0.5 -0.7 0.4 0.0
H27 -2.955 -1.056 -1.556 -2.955 -1.056 -1.556 -0.1 -0.1 0.2 0.0
H28 -2.025 -0.251 0.611 -2.025 -0.251 0.611 0.3 0.4 0.2 0.0

Sum of the work: 11.9 kcal/mol. Energy above the relaxed shape: 12.7 kcal/mol

**Cc1ccc(/N=C/C=C\c2ccccc2)cc1**

atom x y z x0 y0 z0 Fx Fy Fz work
C1 -1.890 4.867 -2.025 -1.916 4.801 -2.055 -43.9 -97.5 -75.5 4.9
C2 -1.917 3.455 -1.472 -1.938 3.396 -1.525 -67.4 -49.5 -52.2 3.6
C3 -1.065 3.006 -0.493 -1.072 2.991 -0.513 19.7 -34.4 31.2 -0.1
C4 -1.068 1.647 0.016 -1.083 1.686 -0.033 -121.2 77.7 -178.8 6.8
C5 -1.945 0.701 -0.617 -1.974 0.751 -0.561 41.5 39.3 72.4 2.4
N6 -2.031 -0.574 -0.099 -2.051 -0.580 -0.104 -37.2 -6.0 -14.9 0.4
C7 -0.975 -1.183 0.159 -0.953 -1.186 0.159 76.8 -16.4 11.9 0.9
C8 -1.000 -2.554 0.629 -0.979 -2.555 0.644 7.2 -30.0 12.4 0.2
C9 0.094 -3.273 1.025 0.088 -3.264 1.054 4.0 44.4 -0.3 0.2
C10 1.507 -2.742 1.191 1.470 -2.786 1.209 -40.8 -35.6 11.9 1.6
C11 2.531 -3.656 0.900 2.527 -3.630 0.848 -46.0 12.8 -18.4 0.7
C12 3.808 -3.202 0.951 3.845 -3.215 0.979 70.3 -95.4 -13.5 1.7
C13 4.090 -2.041 1.513 4.132 -1.954 1.492 70.6 121.7 27.9 6.5
C14 3.063 -1.119 1.870 3.093 -1.117 1.881 59.9 19.7 30.2 1.1
C15 1.779 -1.493 1.800 1.773 -1.530 1.744 -59.5 -14.0 -27.2 1.2
C16 -2.882 1.107 -1.484 -2.870 1.157 -1.552 -46.4 88.5 -95.3 5.2
C17 -2.911 2.481 -2.064 -2.838 2.456 -2.034 111.8 -39.0 128.4 6.5
H18 -1.286 5.370 -1.441 -1.277 5.439 -1.447 64.9 74.4 59.5 2.7
H19 -1.521 4.792 -3.072 -1.538 4.826 -3.078 1.4 7.9 15.9 0.1
H20 -2.890 5.220 -2.103 -2.916 5.233 -2.066 -14.9 15.7 6.1 0.4
H21 -0.315 3.708 -0.092 -0.383 3.708 -0.085 -11.7 -8.5 -0.9 0.4
H22 -0.500 1.400 0.724 -0.420 1.401 0.774 104.0 -46.1 128.2 7.3
H23 0.086 -0.717 0.044 0.016 -0.716 -0.018 -40.0 -14.3 -2.2 1.5
H24 -1.970 -3.089 0.636 -1.951 -3.028 0.617 13.8 14.2 -2.8 0.6
H25 -0.072 -4.288 1.316 -0.069 -4.311 1.291 1.7 -12.4 -0.1 0.1
H26 2.296 -4.637 0.500 2.306 -4.612 0.453 -1.2 3.3 2.3 0.0
H27 4.667 -3.932 0.703 4.647 -3.877 0.685 -33.7 30.7 6.0 1.1
H28 5.216 -1.630 1.640 5.158 -1.633 1.602 -63.6 -29.0 -8.4 2.0
H29 3.325 -0.151 2.348 3.310 -0.146 2.303 -1.4 -18.9 -12.1 0.2
H30 0.916 -0.847 2.084 0.970 -0.890 2.086 22.6 -12.8 -2.3 0.9
H31 -3.607 0.418 -1.901 -3.577 0.436 -1.938 2.5 -4.4 5.6 -0.1
H32 -3.517 2.781 -2.819 -3.529 2.751 -2.813 -43.4 13.9 -45.0 -0.1

Sum of the work: 61.0 kcal/mol. Energy above the relaxed shape: 60.2 kcal/mol

**OB(O)[C@H]1O[C@H]1Oc1ccccc1**

atom x y z x0 y0 z0 Fx Fy Fz work
O1 3.171 0.354 0.942 3.171 0.354 0.942 26.2 7.2 -7.9 0.0
B2 2.583 -0.149 2.052 2.583 -0.149 2.052 73.9 -28.9 -44.6 0.0
O3 3.217 -1.062 2.828 3.217 -1.062 2.828 -7.5 3.7 3.5 0.0
C4 1.220 0.299 2.177 1.151 0.334 2.492 -38.1 34.7 262.5 43.3
O5 0.610 1.426 1.663 0.610 1.426 1.663 1.9 36.3 -53.5 0.0
C6 0.013 0.156 1.597 0.013 0.156 1.597 -70.9 -29.5 -61.3 0.0
O7 0.219 -0.572 0.445 0.219 -0.572 0.445 -22.2 3.5 -26.7 0.0
C8 -0.639 -0.302 -0.598 -0.639 -0.302 -0.598 -0.5 -2.5 -2.7 0.0
C9 -1.409 0.853 -0.667 -1.409 0.853 -0.667 0.2 -1.0 -0.3 0.0
C10 -2.244 1.041 -1.766 -2.244 1.041 -1.766 -0.6 0.4 -0.2 0.0
C11 -2.301 0.100 -2.785 -2.301 0.100 -2.785 0.1 -0.1 -0.2 0.0
C12 -1.512 -1.046 -2.705 -1.512 -1.046 -2.705 0.6 -0.7 0.7 0.0
C13 -0.683 -1.252 -1.612 -0.683 -1.252 -1.612 -1.5 0.8 -1.9 0.0
H14 2.585 0.979 0.504 2.585 0.979 0.504 2.9 -1.8 -2.0 0.0
H15 4.078 -1.298 2.474 4.078 -1.298 2.474 -0.8 2.1 -0.1 0.0
H16 0.919 0.448 3.546 0.919 0.448 3.546 29.7 -19.7 -75.0 0.0
H17 -1.006 0.110 1.967 -1.006 0.110 1.967 6.3 -4.6 9.5 0.0
H18 -1.346 1.607 0.103 -1.346 1.607 0.103 0.1 0.4 0.1 0.0
H19 -2.843 1.938 -1.825 -2.843 1.938 -1.825 0.0 -0.1 0.1 0.0
H20 -2.947 0.257 -3.635 -2.947 0.257 -3.635 0.1 0.1 0.1 0.0
H21 -1.546 -1.785 -3.492 -1.546 -1.785 -3.492 -0.2 0.1 -0.2 0.0
H22 -0.068 -2.136 -1.528 -0.068 -2.136 -1.528 0.3 -0.5 0.1 0.0

Sum of the work: 43.3 kcal/mol. Energy above the relaxed shape: 52.2 kcal/mol